**Electron affinities of radicals, computed (gas phase, 298.15 K, ±2 kJ/mol)**

radical: anion; electron affinity (kJ/mol)
CSCCCCCC[O]: CSCCCCCC[O-]; 217.5
[CH2]C(=O)OCCCCCSC: [CH2-]C(=O)OCCCCCSC; 182.9
CSCCCC[CH]S(C)(=O)=O: CSCCCC[CH-]S(C)(=O)=O; 189.6
[CH2]S(=O)(=O)CCCCCSC: [CH2-]S(=O)(=O)CCCCCSC; 232.3